**Bonds broken and formed, computed (gas phase, 298.15 K, bond dissociation enthalpies in kJ/mol, machine-learned potential, ±2 kJ/mol)**

CN(C)C(=O)C=CCO + hydrogen peroxide (OO) → OCO + CN(C)C(=O)C=CO
Broken: C-C in CN(C)C(=O)C=CCO 421.9, O-O in hydrogen peroxide (OO) 209.5
Formed: C-O in OCO 412.8, C-O in CN(C)C(=O)C=CO 510.0
ΔH = 631.4 - 922.8 = -291.4 kJ/mol